**Calculated tautomeric equilibria (gas phase, 298.15 K, ±3 kJ/mol)**

tautomer A	tautomer B	ΔH (A to B) (kJ/mol)	ΔG (A to B) (kJ/mol)
O=C(COc1ocnc1[N+](=O)[O-])Nc1ccccc1	O=[N+]([O-])c1ncoc1OCC(O)=Nc1ccccc1	58	58
O=C(COc1ocnc1[N+](=O)[O-])Nc1ccccc1	O=[N+]([O-])c1ncoc1OC=C(O)Nc1ccccc1	103	102
O=C(Cc1[nH]ncc1Cl)C1CCCC2CCCCCCC21	O=C(C=C1NNC=C1Cl)C1CCCC2CCCCCCC21	93	93
O=C(Cc1[nH]ncc1Cl)C1CCCC2CCCCCCC21	OC(=Cc1n[nH]cc1Cl)C1CCCC2CCCCCCC21	24	25
O=C(Cc1[nH]ncc1Cl)C1CCCC2CCCCCCC21	OC(C=C1NNC=C1Cl)=C1CCCC2CCCCCCC12	180	177
O=C(Cc1[nH]ncc1Cl)C1CCCC2CCCCCCC21	OC(=Cc1[nH]ncc1Cl)C1CCCC2CCCCCCC21	40	41
O=C(Cc1cc(C=Cc2cnoc2)cnc1NO)C1CCCCO1	O=NC1N=CC(=CCc2cnoc2)C=C1CC(O)=C1CCCCO1	203	199
O=C(Cc1cc(C=Cc2cnoc2)cnc1NO)C1CCCCO1	ON=C1N=CC(=CCc2cnoc2)C=C1CC(O)=C1CCCCO1	90	91
O=C(Cc1cc(C=Cc2cnoc2)cnc1NO)C1CCCCO1	ONC1=NC=C(C=Cc2cnoc2)CC1=CC(O)=C1CCCCO1	139	137
O=C(Cc1cccc2c(Br)nnc(C=NO)c12)c1nnon1	O=C(C=c1cccc2c1=C(C=NO)NN=C2Br)c1nnon1	47	49
O=C(Cc1cccc2c(Br)nnc(C=NO)c12)c1nnon1	ON=C=C1NN=C(Br)c2cccc(C=C(O)c3nnon3)c21	116	113
O=C(Cc1cccc2c(Br)nnc(C=NO)c12)c1nnon1	O=NC=C1NN=C(Br)c2cccc(C=C(O)c3nnon3)c21	60	61
O=C(Cc1cccc2c(Br)nnc(C=NO)c12)c1nnon1	O=NC=C1NN=C(Br)c2cccc(CC(=O)c3nnon3)c21	58	58
O=C(Cc1ccccc1)C1CC2OCNC2NCO1	OC(=Cc1ccccc1)C1CC2OCNC2NCO1	40	41
O=C(Cc1ccccc1)C1CC2OCNC2NCO1	OC(Cc1ccccc1)=C1CC2OCNC2NCO1	33	33
O=C(Cc1ccccc1)C1CCCCNC1	OC(Cc1ccccc1)=C1CCCCNC1	35	37
O=C(Cc1ccccc1)C1CCCCNC1	OC(=Cc1ccccc1)C1CCCCNC1	11	15
O=C(Cc1ccccc1)c1ccc2[nH]ccc2n1	OC(=Cc1ccccc1)c1ccc2nccc-2[nH]1	84	84
O=C(Cc1ccccc1)c1ccc2[nH]ccc2n1	OC(Cc1ccccc1)=c1ccc2c(n1)C=CN=2	119	120
O=C(Cc1ccccc1)c1ccc2[nH]ccc2n1	O=C(Cc1ccccc1)c1ccc2nccc-2[nH]1	47	48
O=C(Cc1ccccc1)c1ccc2[nH]ccc2n1	O=C(Cc1ccccc1)C1C=CC2=NC=CC2=N1	162	161
O=C(Cc1ccccc1)c1ccncn1	OC(=Cc1ccccc1)c1ccncn1	6	8
O=C(Cc1ccccc1SC(CCO)c1cnc[nH]1)c1cnns1	OCCC(Sc1ccccc1C=C(O)c1cnns1)c1c[nH]cn1	11	11
O=C(Cc1ccccc1SC(CCO)c1cnc[nH]1)c1cnns1	OCCC(Sc1ccccc1C=C(O)c1cnns1)c1cnc[nH]1	25	24
O=C(Cc1ccccc1SC(CCO)c1cnc[nH]1)c1cnns1	O=C(Cc1ccccc1SC(CCO)c1c[nH]cn1)c1cnns1	-7	-6
O=C(Cc1ccccn1)C1CCCC2CCCC21	OC(Cc1ccccn1)=C1CCCC2CCCC12	40	42
O=C(Cc1ccccn1)C1CCCC2CCCC21	OC(C=C1C=CC=CN1)=C1CCCC2CCCC12	126	127
O=C(Cc1ccccn1)C1CCCC2CCCC21	OC(=Cc1ccccn1)C1CCCC2CCCC21	-1	4
O=C(Cc1ccccn1)C1CCCC2CCCC21	O=C(C=C1C=CC=CN1)C1CCCC2CCCC21	11	13
O=C(Cc1ccccn1)c1ccc2[nH]nnc2n1	O=C(Cc1ccccn1)c1ccc2nnnc-2[nH]1	36	37
O=C(Cc1ccccn1)c1ccc2[nH]nnc2n1	OC(=Cc1ccccn1)c1ccc2n[nH]nc2n1	-15	-12
O=C(Cc1ccccn1)c1ccc2[nH]nnc2n1	OC(=Cc1ccccn1)c1ccc2[nH]nnc2n1	-13	-11
O=C(Cc1ccccn1)c1ccc2[nH]nnc2n1	OC(Cc1ccccn1)=c1ccc2c(n1)N=NN=2	112	113